## Enthalpies of isomers (computed, isolated molecules, 298.15 K, machine-learned potential, ±1 kJ/mol)

### C7H11F2NOS2

| isomer | relative enthalpy (kJ/mol) |
| --- | --- |
| CC(=O)N[C@]1(C(F)F)SCC[C@@H]1S | 0 |
| CC(=O)N[C@]1(C(F)F)SCC[C@H]1S | 14 |

### C5H4ClF2N3O

| isomer | relative enthalpy (kJ/mol) |
| --- | --- |
| O/N=C/c1nc(C(F)F)[nH]c1Cl | 0 |
| O/N=C\c1nc(C(F)F)[nH]c1Cl | 6 |

### C16H24

| isomer | relative enthalpy (kJ/mol) |
| --- | --- |
| CC(C)(C)[C@H]1CCC[C@@H]1Cc1ccccc1 | 0 |
| CC(C)(C)[C@H]1CCC[C@H]1Cc1ccccc1 | 17 |

### C10H16F3NO2

| isomer | relative enthalpy (kJ/mol) |
| --- | --- |
| CN[C@]1(C(C)=O)CCCC[C@@H]1OC(F)(F)F | 0 |
| CN[C@]1(C(C)=O)CCCC[C@H]1OC(F)(F)F | 3 |

### C8H9NO5

| isomer | relative enthalpy (kJ/mol) |
| --- | --- |
| CC(=O)O[C@H]1C(=O)NC(=O)[C@@H]1C(C)=O | 0 |
| CC(=O)O[C@H]1C(=O)NC(=O)[C@H]1C(C)=O | 12 |

### C7H17N

| isomer | relative enthalpy (kJ/mol) |
| --- | --- |
| CC(C)(C)CCCN | 0 |
| CCCC(N)CCC | 3 |
| CC(C)C(C)(C)CN | 4 |
| CC(C)CCCCN | 9 |
| CN(C)CC(C)(C)C | 46 |